Molecules in contact (computed, isolated molecules, best geometry found, against the relaxed molecules far apart, from a machine-learned potential, ±0.4 kJ/mol):

pair                             interaction energy (kJ/mol)  closest contact
C=CBCN with CF                   -7                           B···F 2.50 Å
Cc1ccccc1 with N#N               -7                           H···N 3.34 Å
C#N with CF                      -15                          H···F 2.06 Å
CC(C)=O with CP                  -17                          O···H 2.52 Å
[SiH3]C1=NCCO1 with C#C          -17                          N···H 2.25 Å
O=C/C=C/C[SiH3] with Clc1ccccc1  -21                          H···C 2.78 Å
O=NCC[SiH3] with Cl              -21                          N···H 1.99 Å
C=CCC(=O)Br with c1ccoc1         -22                          H···O 2.61 Å
Oc1ccccn1 with ClCl              -24                          N···Cl 2.54 Å
C=C=CCF with Nc1ccccc1           -27                          F···H 2.35 Å
C[P@@H]C(N)=O with CC=O          -32                          H···O 2.03 Å
[C-]#[N+]CO with Oc1ccccc1       -39                          H···O 1.98 Å

18
C=CBCN and CF, interaction energy -7 kJ/mol
C -1.113 -0.671 -2.236
C 0.033 -0.239 -1.686
B 0.036 0.707 -0.458
C 1.341 1.413 0.039
N 1.348 2.048 1.369
H -1.140 -1.310 -3.110
H -2.069 -0.380 -1.816
H 0.962 -0.558 -2.150
H -1.024 0.980 0.033
H 2.188 0.723 -0.011
H 1.589 2.183 -0.706
H 0.581 2.706 1.428
H 1.143 1.338 2.062
C -0.836 -1.830 1.456
F 0.303 -1.044 1.312
H -0.546 -2.762 1.932
H -1.548 -1.289 2.073
H -1.249 -2.015 0.469

17
Cc1ccccc1 and N#N, interaction energy -7 kJ/mol
C -1.940 -0.039 1.243
C -0.826 -0.152 0.241
C 0.042 -1.242 0.258
C 1.100 -1.328 -0.640
C 1.305 -0.320 -1.576
C 0.440 0.768 -1.610
C -0.616 0.848 -0.709
H -2.295 -1.022 1.548
H -2.782 0.517 0.834
H -1.599 0.485 2.137
H -0.111 -2.031 0.984
H 1.764 -2.181 -0.609
H 2.127 -0.385 -2.275
H 0.587 1.554 -2.337
H -1.285 1.698 -0.739
N 2.507 1.357 1.336
N 1.582 1.471 1.914

8
C#N and CF, interaction energy -15 kJ/mol
C 0.846 -1.032 -2.152
N 0.798 -1.515 -3.198
H 0.881 -0.585 -1.181
C -0.566 0.644 1.342
F 0.597 0.305 0.657
H -0.545 0.156 2.311
H -0.591 1.723 1.459
H -1.419 0.304 0.762